## Conformers, computed (gas phase, atoms numbered as in the SMILES, hydrogens last, from a machine-learned potential, ±0.1 kcal/mol)

### CC(=O)Nc1cccc(B(O)OC#CP(C)C)c1

conformer	shape	energy above the lowest (kcal/mol)
1	C1-C2-N4-C5 177°; C2-N4-C5-C6 1°; C8-C9-B10-O11 -179°; C9-B10-O11-H26 180°; C9-B10-O12-C13 -180°	0.00
2	C1-C2-N4-C5 178°; C2-N4-C5-C6 3°; C8-C9-B10-O11 0°; C9-B10-O11-H26 -180°; C9-B10-O12-C13 -180°	0.34
3	C1-C2-N4-C5 179°; C2-N4-C5-C6 2°; C8-C9-B10-O11 180°; C9-B10-O11-H26 -179°; C9-B10-O12-C13 179°	0.81
4	C1-C2-N4-C5 -178°; C2-N4-C5-C6 176°; C8-C9-B10-O11 -3°; C9-B10-O11-H26 180°; C9-B10-O12-C13 -180°	0.97
5	C1-C2-N4-C5 178°; C2-N4-C5-C6 -177°; C8-C9-B10-O11 179°; C9-B10-O11-H26 -180°; C9-B10-O12-C13 180°	1.20

### Cc1ccc(CCc2cccs2)cc1

conformer	shape	energy above the lowest (kcal/mol)
1	C4-C5-C6-C7 -83°; C5-C6-C7-C8 -61°; C6-C7-C8-C9 100°	0.00
2	C4-C5-C6-C7 -94°; C5-C6-C7-C8 61°; C6-C7-C8-C9 -99°	0.03
3	C4-C5-C6-C7 79°; C5-C6-C7-C8 59°; C6-C7-C8-C9 77°	0.50
4	C4-C5-C6-C7 -85°; C5-C6-C7-C8 -63°; C6-C7-C8-C9 -78°	0.51
5	C4-C5-C6-C7 -90°; C5-C6-C7-C8 180°; C6-C7-C8-C9 -90°	0.85

### COC(=O)[C@]1([C@H](C)C2CCCCC2)CCCNSC1

conformer	shape	energy above the lowest (kcal/mol)
1	C1-O2-C3-O4 1°; O2-C3-C5-C6 100°; C3-C5-C6-C7 69°; C5-C6-C8-C9 -147°; C6 on C8 equatorial	0.00
2	C1-O2-C3-O4 0°; O2-C3-C5-C6 -100°; C3-C5-C6-C7 169°; C5-C6-C8-C9 -162°; C6 on C8 equatorial	0.54
3	C1-O2-C3-O4 1°; O2-C3-C5-C6 43°; C3-C5-C6-C7 -170°; C5-C6-C8-C9 -35°; C6 on C8 equatorial	0.56
4	C1-O2-C3-O4 -1°; O2-C3-C5-C6 -60°; C3-C5-C6-C7 -55°; C5-C6-C8-C9 -100°; C6 on C8 equatorial	1.10
5	C1-O2-C3-O4 5°; O2-C3-C5-C6 -82°; C3-C5-C6-C7 -72°; C5-C6-C8-C9 62°; C6 on C8 equatorial	2.83

### OCCCc1cc(/N=C\c2cn[nH]n2)cc2c(B(O)O)ccnc12

conformer	shape	energy above the lowest (kcal/mol)
1	H25-O1-C2-C3 71°; O1-C2-C3-C4 -63°; C2-C3-C4-C5 -176°; C3-C4-C5-C6 -100°; C6-C7-N8-C9 -86°	0.00
2	H25-O1-C2-C3 174°; O1-C2-C3-C4 -65°; C2-C3-C4-C5 -71°; C3-C4-C5-C6 -13°; C6-C7-N8-C9 -92°	1.96
3	H25-O1-C2-C3 -65°; O1-C2-C3-C4 -61°; C2-C3-C4-C5 177°; C3-C4-C5-C6 -102°; C6-C7-N8-C9 77°	4.78
4	H25-O1-C2-C3 -65°; O1-C2-C3-C4 64°; C2-C3-C4-C5 -96°; C3-C4-C5-C6 -82°; C6-C7-N8-C9 -103°; hydrogen bond O1-H···N23 1.93 Å	5.12
5	H25-O1-C2-C3 -179°; O1-C2-C3-C4 62°; C2-C3-C4-C5 174°; C3-C4-C5-C6 -101°; C6-C7-N8-C9 -85°	6.80

### CC(=O)c1cccc(Cc2ccccc2)n1

conformer	shape	energy above the lowest (kcal/mol)
1	C1-C2-C4-C5 -179°; C7-C8-C9-C10 -86°; C8-C9-C10-C11 106°	0.00
2	C1-C2-C4-C5 179°; C7-C8-C9-C10 98°; C8-C9-C10-C11 79°	0.01
3	C1-C2-C4-C5 179°; C7-C8-C9-C10 -68°; C8-C9-C10-C11 -66°	0.09
4	C1-C2-C4-C5 -176°; C7-C8-C9-C10 110°; C8-C9-C10-C11 -89°	0.12
5	C1-C2-C4-C5 178°; C7-C8-C9-C10 -65°; C8-C9-C10-C11 125°	0.14

### O=C[C@H]1C[C@H](NCS)N[C@H]1CCO

conformer	shape	energy above the lowest (kcal/mol)
1	O1-C2-C3-C4 -25°; C4-C5-N6-C7 70°; C5-N6-C7-S8 62°; N6-C7-S8-H22 -77°; N9-C10-C11-C12 -171°	0.00
2	O1-C2-C3-C4 -27°; C4-C5-N6-C7 179°; C5-N6-C7-S8 175°; N6-C7-S8-H22 -90°; N9-C10-C11-C12 -171°	2.11
3	O1-C2-C3-C4 -26°; C4-C5-N6-C7 171°; C5-N6-C7-S8 168°; N6-C7-S8-H22 160°; N9-C10-C11-C12 -53°	2.36
4	O1-C2-C3-C4 -90°; C4-C5-N6-C7 -176°; C5-N6-C7-S8 86°; N6-C7-S8-H22 -61°; N9-C10-C11-C12 176°	2.61
5	O1-C2-C3-C4 -15°; C4-C5-N6-C7 167°; C5-N6-C7-S8 -176°; N6-C7-S8-H22 -61°; N9-C10-C11-C12 -65°	3.57